**Reaction enthalpies from bond strengths, calculated (isolated molecules, 298.15 K, bond dissociation enthalpies in kJ/mol, ±2 kJ/mol)**

CS(=O)Cc1ccc([N+](=O)[O-])cc1 + chlorine (ClCl) -> hydrogen chloride (Cl) + O=[N+]([O-])c1ccc(CS(=O)CCl)cc1: ΔH -107.8 kJ/mol
  broken: H-C in CS(=O)Cc1ccc([N+](=O)[O-])cc1 425.5, Cl-Cl in chlorine (ClCl) 242.0
  formed: H-Cl in hydrogen chloride (Cl) 431.1, C-Cl in O=[N+]([O-])c1ccc(CS(=O)CCl)cc1 344.2

Cc1ccc(CS(C)=O)cc1 + hydrogen ([H][H]) -> dimethyl sulfoxide (CS(C)=O) + toluene (Cc1ccccc1): ΔH -24.8 kJ/mol
  broken: C-C in Cc1ccc(CS(C)=O)cc1 436.7, H-H in hydrogen ([H][H]) 435.4
  formed: C-H in dimethyl sulfoxide (CS(C)=O) 424.5, C-H in toluene (Cc1ccccc1) 472.4

BrCSCc1ccccc1 + hydrogen chloride (Cl) -> ClCSCBr + benzene (c1ccccc1): ΔH 49.6 kJ/mol
  broken: C-C in BrCSCc1ccccc1 412.0, Cl-H in hydrogen chloride (Cl) 431.1
  formed: C-Cl in ClCSCBr 322.5, C-H in benzene (c1ccccc1) 471.0

C#CCCSCBr + hydrogen chloride (Cl) -> chloroacetylene (C#CCl) + CCSCBr: ΔH 68.1 kJ/mol
  broken: C-C in C#CCCSCBr 515.4, Cl-H in hydrogen chloride (Cl) 431.1
  formed: C-Cl in chloroacetylene (C#CCl) 458.6, C-H in CCSCBr 419.8